Conformers (calculated, isolated molecules, atoms numbered as in the SMILES, hydrogens last, ±0.1 kcal/mol)

CS(=O)(=O)[C@@H]1CC[C@@H](CO)CN1:

conformer,shape,energy above the lowest (kcal/mol)
1,C1-S2-C5-C6 60°; C7-C8-C9-O10 -178°; C8-C9-O10-H24 68°; S2 on C5 equatorial; C9 on C8 equatorial,0.00
2,C1-S2-C5-C6 -172°; C7-C8-C9-O10 -177°; C8-C9-O10-H24 179°; S2 on C5 equatorial; C9 on C8 equatorial,0.06
3,C1-S2-C5-C6 -172°; C7-C8-C9-O10 62°; C8-C9-O10-H24 180°; S2 on C5 equatorial; C9 on C8 equatorial,0.27
4,C1-S2-C5-C6 60°; C7-C8-C9-O10 63°; C8-C9-O10-H24 -74°; S2 on C5 equatorial; C9 on C8 equatorial,0.67
5,C1-S2-C5-C6 -175°; C7-C8-C9-O10 70°; C8-C9-O10-H24 -180°; S2 on C5 axial; C9 on C8 axial; hydrogen bond N12-H···O10 2.30 Å,2.70

CS(=O)(=O)[C@@H]1CC[C@H](CO)CN1:

conformer,shape,energy above the lowest (kcal/mol)
1,C1-S2-C5-C6 -172°; C7-C8-C9-O10 178°; C8-C9-O10-H24 178°; S2 on C5 equatorial; C9 on C8 axial,0.00
2,C1-S2-C5-C6 -74°; C7-C8-C9-O10 63°; C8-C9-O10-H24 -177°; S2 on C5 axial; C9 on C8 equatorial,0.61
3,C1-S2-C5-C6 -174°; C7-C8-C9-O10 -68°; C8-C9-O10-H24 179°; S2 on C5 equatorial; C9 on C8 axial; hydrogen bond N12-H···O10 2.24 Å,0.73
4,C1-S2-C5-C6 43°; C7-C8-C9-O10 59°; C8-C9-O10-H24 69°; S2 on C5 axial; C9 on C8 equatorial,2.47
5,C1-S2-C5-C6 -175°; C7-C8-C9-O10 -62°; C8-C9-O10-H24 176°; S2 on C5 axial; C9 on C8 equatorial,2.73

C#Cc1cnc(N)c(C(=O)O[C@@]2(NN)C[C@@H]2C(N)=O)c1:

conformer,shape,energy above the lowest (kcal/mol)
1,N5-C6-N7-H23 -169°; C6-C8-C9-O10 178°; C8-C9-O11-C12 179°; C9-O11-C12-N13 -70°; O11-C12-N13-N14 -55°,0.00
2,N5-C6-N7-H23 170°; C6-C8-C9-O10 5°; C8-C9-O11-C12 -166°; C9-O11-C12-N13 93°; O11-C12-N13-N14 -69°; hydrogen bond N7-H···O10 1.96 Å; hydrogen bond N13-H···O19 2.29 Å,0.35
3,N5-C6-N7-H23 -3°; C6-C8-C9-O10 -1°; C8-C9-O11-C12 175°; C9-O11-C12-N13 -79°; O11-C12-N13-N14 -71°; hydrogen bond N7-H···O10 1.96 Å,0.69
4,N5-C6-N7-H23 10°; C6-C8-C9-O10 156°; C8-C9-O11-C12 160°; C9-O11-C12-N13 -76°; O11-C12-N13-N14 -68°; hydrogen bond N13-H···O19 2.29 Å,1.27
5,N5-C6-N7-H23 -168°; C6-C8-C9-O10 -178°; C8-C9-O11-C12 -177°; C9-O11-C12-N13 72°; O11-C12-N13-N14 141°; hydrogen bond N14-H···O19 2.22 Å,2.57

C#Cc1cnc(N)c(C(=O)O[C@@]2(NN)C[C@H]2C(N)=O)c1:

conformer,shape,energy above the lowest (kcal/mol)
1,N5-C6-N7-H23 157°; C6-C8-C9-O10 151°; C8-C9-O11-C12 176°; C9-O11-C12-N13 72°; O11-C12-N13-N14 58°; hydrogen bond N7-H···O19 2.04 Å,0.00
2,N5-C6-N7-H23 -7°; C6-C8-C9-O10 -6°; C8-C9-O11-C12 175°; C9-O11-C12-N13 75°; O11-C12-N13-N14 63°; hydrogen bond N7-H···O10 1.97 Å,0.81
3,N5-C6-N7-H23 13°; C6-C8-C9-O10 153°; C8-C9-O11-C12 174°; C9-O11-C12-N13 68°; O11-C12-N13-N14 -96°; hydrogen bond N7-H···O19 2.01 Å; hydrogen bond N14-H···O10 2.15 Å,3.32
4,N5-C6-N7-H23 6°; C6-C8-C9-O10 -2°; C8-C9-O11-C12 -180°; C9-O11-C12-N13 69°; O11-C12-N13-N14 -107°; hydrogen bond N7-H···O10 1.97 Å; hydrogen bond N14-H···O10 2.28 Å,4.69

C=C[C@@]12CC[C@@H](CSC3CCC3)N[C@H]1[C@H](C(C)(C)C)[C@H](C(=O)O)C2:

conformer,shape,energy above the lowest (kcal/mol)
1,C1-C2-C3-C4 89°; C5-C6-C7-S8 178°; C6-C7-S8-C9 63°; C7-S8-C9-C10 167°; C14-C15-C16-C17 85°; C2 on C3 axial; C24 on C3 equatorial; C7 on C6 equatorial; C15 on C14 equatorial,0.00
2,C1-C2-C3-C4 94°; C5-C6-C7-S8 -66°; C6-C7-S8-C9 -71°; C7-S8-C9-C10 -170°; C14-C15-C16-C17 -36°; C2 on C3 axial; C24 on C3 equatorial; C7 on C6 equatorial; C15 on C14 equatorial,1.49
3,C1-C2-C3-C4 97°; C5-C6-C7-S8 -172°; C6-C7-S8-C9 -119°; C7-S8-C9-C10 -165°; C14-C15-C16-C17 -34°; C2 on C3 axial; C24 on C3 equatorial; C7 on C6 equatorial; C15 on C14 equatorial,2.27
4,C1-C2-C3-C4 18°; C5-C6-C7-S8 71°; C6-C7-S8-C9 99°; C7-S8-C9-C10 74°; C14-C15-C16-C17 74°; C2 on C3 axial; C24 on C3 equatorial; C7 on C6 equatorial; C15 on C14 equatorial,2.33

C=C[C@@]12CC[C@H](CSC3CCC3)N[C@@H]1[C@@H](C(C)(C)C)[C@H](C(=O)O)C2:

conformer,shape,energy above the lowest (kcal/mol)
1,C1-C2-C3-C4 105°; C5-C6-C7-S8 -64°; C6-C7-S8-C9 92°; C7-S8-C9-C10 163°; C14-C15-C16-C17 180°; C2 on C3 equatorial; C24 on C3 axial; C7 on C6 equatorial; C15 on C14 equatorial,0.00
2,C1-C2-C3-C4 107°; C5-C6-C7-S8 171°; C6-C7-S8-C9 93°; C7-S8-C9-C10 -92°; C14-C15-C16-C17 -63°; C2 on C3 equatorial; C24 on C3 axial; C7 on C6 equatorial; C15 on C14 equatorial,0.43
3,C1-C2-C3-C4 107°; C5-C6-C7-S8 67°; C6-C7-S8-C9 -171°; C7-S8-C9-C10 60°; C14-C15-C16-C17 180°; C2 on C3 equatorial; C24 on C3 axial; C7 on C6 equatorial; C15 on C14 equatorial,1.02
4,C1-C2-C3-C4 106°; C5-C6-C7-S8 58°; C6-C7-S8-C9 70°; C7-S8-C9-C10 33°; C14-C15-C16-C17 180°; C2 on C3 equatorial; C24 on C3 axial; C7 on C6 equatorial; C15 on C14 equatorial,1.16
5,C1-C2-C3-C4 121°; C5-C6-C7-S8 166°; C6-C7-S8-C9 74°; C7-S8-C9-C10 163°; C14-C15-C16-C17 -60°,2.27